Reaction energies, calculated (gas phase, 298.15 K, machine-learned potential, ±2 kJ/mol):

reaction: type, ΔH (kJ/mol)
- C=NOC(=O)CCO -> C=NOC(=O)CC=O + [H][H] (hydrogen): loss of hydrogen from the alcohol, 89.5
- C=NOC(=O)CCO + C (methane) -> C=NOC=O + CCCO (1-propanol): exchange of groups with methane, 42.8
- C=NOC(=O)CCO -> C=CC(=O)ON=C + O (water): loss of water, 45.3
- C=NOC(=O)CCO + C (methane) -> C=NOC(C)=O + CCO (ethanol): exchange of groups with methane, 18.3
- C=NOC(=O)CCO + ClCl (chlorine) -> C=NOC(=O)C(Cl)CO + Cl (hydrogen chloride): chlorination of a saturated carbon, -100.7
- C=NOC(=O)CCO + ClCl (chlorine) -> C=NOC(=O)CC(O)Cl + Cl (hydrogen chloride): chlorination of a saturated carbon, -138.8
- C=NOC(=O)CCO + [H][H] (hydrogen) -> CNOC(=O)CCO: hydrogenation of the C=N bond, -90.6
- C=NOC(=O)CF + C (methane) -> C=NOC=O + CCF: exchange of groups with methane, 8.5
- C=NOC(=O)CF + [H][H] (hydrogen) -> CNOC(=O)CF: hydrogenation of the C=N bond, -88.1
- C=NOC(=O)CF + C (methane) -> C=NOC(C)=O + CF (fluoromethane): exchange of groups with methane, 0.5
- C=NOC(=O)CF + ClCl (chlorine) -> C=NOC(=O)C(F)Cl + Cl (hydrogen chloride): chlorination of a saturated carbon, -108.3
- C=NOC(=O)CN + [H][H] (hydrogen) -> CNOC(=O)CN: hydrogenation of the C=N bond, -90.4
- C=NOC(=O)CN + ClCl (chlorine) -> C=NOC(=O)C(N)Cl + Cl (hydrogen chloride): chlorination of a saturated carbon, -127.6
- C=NOC(=O)CN + C (methane) -> C=NOC(C)=O + CN (methylamine): exchange of groups with methane, 18.1
- C=NOC(=O)CN + C (methane) -> C=NOC=O + CCN (ethylamine): exchange of groups with methane, 34.2
- C=NOC(=O)CP(C)C + C (methane) -> C=NOC(C)=O + CP(C)C: exchange of groups with methane, 11.5
- C=NOC(=O)CP(C)C + ClCl (chlorine) -> C=NOC(=O)C(Cl)P(C)C + Cl (hydrogen chloride): chlorination of a saturated carbon, -100.4
- C=NOC(=O)CP(C)C + ClCl (chlorine) -> C=NOC(=O)CP(C)CCl + Cl (hydrogen chloride): chlorination of a saturated carbon, -109.2
- C=NOC(=O)CP(C)C + C (methane) -> C=NOC=O + CCP(C)C: exchange of groups with methane, 40.7
- C=NOC(=O)CP(C)C + [H][H] (hydrogen) -> CNOC(=O)CP(C)C: hydrogenation of the C=N bond, -92.7